Calculated deprotonation enthalpies (gas phase, 298.15 K, from a machine-learned potential, ±0.5 kcal/mol):

CC(=O)NC1C=C1C1CCC1

{"ion_formed": "CC(=O)[N-]C1C=C1C1CCC1", "atom": "N", "deprotonation_enthalpy_kcal_per_mol": 359.0}
{"ion_formed": "[CH2-]C(=O)NC1C=C1C1CCC1", "atom": "C", "deprotonation_enthalpy_kcal_per_mol": 375.1}

CC(C#N)c1ccco1

{"ion_formed": "C[C-](C#N)c1ccco1", "atom": "C", "deprotonation_enthalpy_kcal_per_mol": 353.7}

N#CCCC(N)=NO

{"ion_formed": "N#CCCC([NH-])=NO", "atom": "N", "deprotonation_enthalpy_kcal_per_mol": 354.3}
{"ion_formed": "N#CCCC(N)=N[O-]", "atom": "O", "deprotonation_enthalpy_kcal_per_mol": 357.2}
{"ion_formed": "N#C[CH-]CC(N)=NO", "atom": "C", "deprotonation_enthalpy_kcal_per_mol": 364.0}